**Computed reaction energies (isolated molecules, 298.15 K, ±0.6 kcal/mol)**

reaction	ΔH (kcal/mol)	Gibbs energy of reaction (kcal/mol)
CC(=O)OC1C=CC(CCl)C=C1 + hydrogen, [H][H] = CC(=O)OC1C=CC(CCl)CC1	-28.4	-19.4
CC(=O)OC1C=CC(CCl)C=C1 + methane, C = CC(=O)OC1C=CC(C)C=C1 + chloromethane, CCl	4.1	2.5
ClCOCC1CC1 + methane, C = methylcyclopropane, CC1CC1 + COCCl	5.9	3.4
ClCOCC1CC1 + chlorine, ClCl = ClC(Cl)OCC1CC1 + hydrogen chloride, Cl	-28.5	-28.2